Relaxed molecules, calculated positions (Å). Atoms in no particular order

H1: at (0.292, -3.187, -0.981)
H2: at (0.653, -2.270, 1.947)
H3: at (-0.548, 3.860, -0.761)
C4: at (0.830, -2.122, 0.890)
H5: at (-0.063, 2.338, 1.114)
H6: at (-1.120, 3.278, -2.322)
H7: at (-0.243, -0.006, 2.167)
H8: at (0.387, -4.265, 0.483)
H9: at (-0.824, 0.876, -1.481)
C10: at (2.049, -2.801, 0.317)
C11: at (-1.958, 1.727, 0.193)
C12: at (-0.099, 0.170, 1.105)
H13: at (-2.614, 0.869, 0.221)
H14: at (2.574, -2.284, -0.472)
C15: at (-0.861, 1.741, -0.834)
H16: at (-2.417, 2.671, 0.451)
C17: at (0.685, -3.342, 0.013)
H18: at (2.678, -3.357, 0.996)
C19: at (-0.470, 3.043, -1.479)
H20: at (0.558, 3.015, -1.840)
C21: at (0.432, -0.806, 0.365)
H22: at (0.598, -0.643, -0.697)
C23: at (-0.520, 1.498, 0.603)

Bonds of each atom but hydrogen, with their lengths:
C4: H2 1.082, C10 1.508, C17 1.509, C21 1.472
C10: C4 1.508, H14 1.080, C17 1.499, H18 1.080
C11: H13 1.080, C15 1.503, H16 1.081, C23 1.513
C12: H7 1.086, C21 1.335, C23 1.481
C15: H9 1.081, C11 1.503, C19 1.505, C23 1.497
C17: H1 1.080, C4 1.509, H8 1.078, C10 1.499
C19: H3 1.090, H6 1.090, C15 1.505, H20 1.090
C21: C4 1.472, C12 1.335, H22 1.087
C23: H5 1.084, C11 1.513, C12 1.481, C15 1.497

Double bond: C12=C21

SMILES: C[C@@H]1C[C@H]1/C=C/C1CC1

Atoms in the order of the SMILES: C19, C15, C11, C23, C12, C21, C4, C17, C10

---

O1: at (-0.050, 2.136, 3.113)
C2: at (-1.430, -0.639, 0.067)
H3: at (-0.768, 1.338, -1.757)
C4: at (0.838, 1.184, -0.339)
H5: at (-2.277, 0.027, -0.121)
C6: at (0.036, 0.636, -1.516)
H7: at (0.671, 0.563, -2.399)
H8: at (0.169, -0.785, 1.515)
C9: at (-0.592, -0.733, -1.215)
H10: at (1.198, -1.729, -0.358)
C11: at (0.758, 1.783, 2.088)
C12: at (-0.637, -0.096, 1.251)
H13: at (-0.252, -2.995, -2.732)
C14: at (0.481, -2.869, -1.946)
H15: at (-1.281, -0.007, 2.126)
C16: at (0.442, -1.817, -1.130)
H17: at (1.241, 2.167, -0.583)
H18: at (0.534, 2.420, 3.828)
H19: at (1.244, -3.628, -1.853)
O20: at (1.956, 1.864, 2.160)
H21: at (-1.261, -0.990, -2.041)
C22: at (-0.028, 1.271, 0.911)
H23: at (-1.841, -1.620, 0.313)
H24: at (1.697, 0.547, -0.128)
H25: at (-0.851, 1.973, 0.744)

Bonds of each atom but hydrogen, with their lengths:
O1: C11 1.352, H18 0.966
C2: H5 1.094, C9 1.534, C12 1.525, H23 1.092
C4: C6 1.526, H17 1.090, C22 1.523, H24 1.090
C6: H3 1.094, C4 1.526, H7 1.090, C9 1.536
C9: C2 1.534, C6 1.536, C16 1.500, H21 1.094
C11: O1 1.352, O20 1.203, C22 1.505
C12: C2 1.525, H8 1.093, H15 1.090, C22 1.535
C14: H13 1.082, C16 1.332, H19 1.080
C16: C9 1.500, H10 1.084, C14 1.332
O20: C11 1.203
C22: C4 1.523, C11 1.505, C12 1.535, H25 1.095

Double bonds: C11=O20, C14=C16

SMILES: C=C[C@H]1CC[C@@H](C(=O)O)CC1

Atoms in the order of the SMILES: C14, C16, C9, C2, C12, C22, C11, O20, O1, C4, C6